Acidities (computed, isolated molecules, 298.15 K, ±2 kJ/mol):

**NCC(O)=CCCO**

{"ion_formed": "NCC([O-])=CCCO", "atom": "O", "deprotonation_enthalpy_kj_per_mol": 1448}

**NCCC(O)=CC1CO1**

{"ion_formed": "NCCC([O-])=CC1CO1", "atom": "O", "deprotonation_enthalpy_kj_per_mol": 1462}

**O=C(O)C=C(O)CF**

{"ion_formed": "O=C([O-])C=C(O)CF", "atom": "O", "deprotonation_enthalpy_kj_per_mol": 1392}
{"ion_formed": "O=C(O)C=C([O-])CF", "atom": "O", "deprotonation_enthalpy_kj_per_mol": 1412}

**O=C(O)CC(O)=Cc1ccccc1**

{"ion_formed": "O=C(O)CC([O-])=Cc1ccccc1", "atom": "O", "deprotonation_enthalpy_kj_per_mol": 1347}
{"ion_formed": "O=C([O-])CC(O)=Cc1ccccc1", "atom": "O", "deprotonation_enthalpy_kj_per_mol": 1348}
{"ion_formed": "O=C(O)[CH-]C(O)=Cc1ccccc1", "atom": "C", "deprotonation_enthalpy_kj_per_mol": 1403}

**O=C(O)CC=C(O)CC1CCC1**

{"ion_formed": "O=C([O-])CC=C(O)CC1CCC1", "atom": "O", "deprotonation_enthalpy_kj_per_mol": 1383}
{"ion_formed": "O=C(O)CC=C([O-])CC1CCC1", "atom": "O", "deprotonation_enthalpy_kj_per_mol": 1385}
{"ion_formed": "O=C(O)[CH-]C=C(O)CC1CCC1", "atom": "C", "deprotonation_enthalpy_kj_per_mol": 1461}

**O=C(O)CCC(O)=CCc1ccccc1**

{"ion_formed": "O=C([O-])CCC(O)=CCc1ccccc1", "atom": "O", "deprotonation_enthalpy_kj_per_mol": 1359}
{"ion_formed": "O=C(O)[CH-]CC(O)=CCc1ccccc1", "atom": "C", "deprotonation_enthalpy_kj_per_mol": 1474}